Computed bond lengths and angles of C[S@@](=O)[C@H]1N[C@@H]1[S@@](C)=O (gas phase, atoms numbered as in the SMILES, hydrogens last)

bond,length (Å)
C1-S2,1.794
S2=O3,1.482
S2-C4,1.787
C4-N5,1.463
N5-C6,1.457
C6-S7,1.805
S7-C8,1.793
S7=O9,1.486
C6-C4,1.471

angle,value (degrees)
C1-S2-O3,107.3
C1-S2-C4,95.2
O3-S2-C4,105.7
S2-C4-N5,115.8
S2-C4-C6,118.2
N5-C4-C6,59.6
C4-N5-C6,60.5
N5-C6-S7,115.3
N5-C6-C4,59.9
S7-C6-C4,116.0
C6-S7-C8,95.7
C6-S7-O9,104.1
C8-S7-O9,107.7